**Heats of reaction (computed, isolated molecules, 298.15 K, machine-learned potential, ±0.8 kcal/mol)**

reaction: type | reaction enthalpy (kcal/mol)
N#CN1CCN(c2ccccc2)CC1 + O (water) ⇌ NC(=O)N1CCN(c2ccccc2)CC1: addition of water to the C≡N bond | -29.3
N#CN1CCN(c2ccccc2)CC1 + ClCl (chlorine) ⇌ N#CN1CCN(c2ccccc2)C(Cl)C1 + Cl (hydrogen chloride): chlorination of a saturated carbon | -32.3
N#CN1CCN(c2ccccc2)CC1 + O[N+](=O)[O-] (nitric acid) ⇌ N#CN1CCN(c2cccc([N+](=O)[O-])c2)CC1 + O (water): nitration of the aromatic ring with nitric acid | -30.4
N#CN1CCN(c2ccccc2)CC1 + ClCl (chlorine) ⇌ N#CN1CCN(c2ccc(Cl)cc2)CC1 + Cl (hydrogen chloride): chlorination of the aromatic ring | -29.0